Tautomers (computed, gas phase, 298.15 K, ±0.4 kcal/mol)

tautomer A: tautomer B, ΔH (A to B) (kcal/mol), ΔG (A to B) (kcal/mol)
CC(=O)CSCN(C)C: CC(O)=CSCN(C)C, 5.3, 5.7
CC(=O)CSCN(C)C: C=C(O)CSCN(C)C, 7.6, 8.8
CC(=O)OC(=O)CCF: C=C(O)OC(=O)CCF, 17.8, 18.7
CC(=O)OC(=O)CCF: CC(=O)OC(O)=CCF, 15.9, 15.8
CC(=O)OC(=O)CCF: C=C(O)OC(O)=CCF, 42.1, 42.5
CC(=O)CC(O)CCN: CC(O)=CC(O)CCN, 7.2, 7.9
CC(=O)CC(O)CCN: C=C(O)CC(O)CCN, 12.7, 12.7
CC(O)=CS(C)(=O)=O: CC(=O)CS(C)(=O)=O, -3.5, -4.1
CC(O)=CS(C)(=O)=O: C=C(O)CS(C)(=O)=O, 5.7, 5.9